Computed deprotonation enthalpies of CC(=O)CNS(=O)(=O)c1cccc(C(C)(C)C)c1 (isolated molecules, 298.15 K, ±0.7 kcal/mol)

| ion formed | atom | deprotonation enthalpy (kcal/mol) |
| --- | --- | --- |
| CC(=O)C[N-]S(=O)(=O)c1cccc(C(C)(C)C)c1 | N | 338.2 |
| CC(=O)[CH-]NS(=O)(=O)c1cccc(C(C)(C)C)c1 | C | 341.5 |
| [CH2-]C(=O)CNS(=O)(=O)c1cccc(C(C)(C)C)c1 | C | 345.2 |